## Calculated reaction thermochemistry (isolated molecules, 298.15 K, from a machine-learned potential, ±3 kJ/mol)

{"reaction": "O=C(O)C1CCCC(CO)N1 + ClCl (chlorine) -> O=C(O)C1CCC(Cl)C(CO)N1 + Cl (hydrogen chloride)", "reaction_enthalpy_kj_per_mol": -130, "gibbs_energy_of_reaction_kj_per_mol": -127}
{"reaction": "O=C(O)C1CCCC(CO)N1 + ClCl (chlorine) -> O=C(O)C1CCCC(Cl)(CO)N1 + Cl (hydrogen chloride)", "reaction_enthalpy_kj_per_mol": -163, "gibbs_energy_of_reaction_kj_per_mol": -158}
{"reaction": "O=C(O)C1CCCC(CO)N1 + CO (methanol) -> COC(=O)C1CCCC(CO)N1 + O (water)", "reaction_enthalpy_kj_per_mol": -22, "gibbs_energy_of_reaction_kj_per_mol": -17}
{"reaction": "O=C(O)C1CCCC(CO)N1 -> C=C1CCCC(C(=O)O)N1 + O (water)", "reaction_enthalpy_kj_per_mol": 23, "gibbs_energy_of_reaction_kj_per_mol": -25}
{"reaction": "O=C(O)C1CCCC(Cc2ccccc2)N1 + ClCl (chlorine) -> O=C(O)C1CC(Cl)CC(Cc2ccccc2)N1 + Cl (hydrogen chloride)", "reaction_enthalpy_kj_per_mol": -133, "gibbs_energy_of_reaction_kj_per_mol": -130}
{"reaction": "O=C(O)C1CCCC(Cc2ccccc2)N1 + O[N+](=O)[O-] (nitric acid) -> O=C(O)C1CCCC(Cc2ccccc2[N+](=O)[O-])N1 + O (water)", "reaction_enthalpy_kj_per_mol": -117, "gibbs_energy_of_reaction_kj_per_mol": -109}
{"reaction": "O=C(O)C1CCCC(Cc2ccccc2)N1 + CO (methanol) -> COC(=O)C1CCCC(Cc2ccccc2)N1 + O (water)", "reaction_enthalpy_kj_per_mol": -21, "gibbs_energy_of_reaction_kj_per_mol": -16}
{"reaction": "O=C(O)C1CCCC(Cc2ccccc2)N1 -> c1ccc(CC2CCCCN2)cc1 + O=C=O (carbon dioxide)", "reaction_enthalpy_kj_per_mol": -15, "gibbs_energy_of_reaction_kj_per_mol": -62}
{"reaction": "O=C(O)C1CCCC(Cl)N1 + ClCl (chlorine) -> O=C(O)C1CCC(Cl)C(Cl)N1 + Cl (hydrogen chloride)", "reaction_enthalpy_kj_per_mol": -116, "gibbs_energy_of_reaction_kj_per_mol": -112}
{"reaction": "O=C(O)C1CCCC(Cl)N1 -> ClC1CCCCN1 + O=C=O (carbon dioxide)", "reaction_enthalpy_kj_per_mol": -23, "gibbs_energy_of_reaction_kj_per_mol": -68}
{"reaction": "O=C(O)C1CCCC(Cl)N1 -> O=C(O)C1CCC=CN1 + Cl (hydrogen chloride)", "reaction_enthalpy_kj_per_mol": 69, "gibbs_energy_of_reaction_kj_per_mol": 24}
{"reaction": "O=C(O)C1CCCC(Cl)N1 + O (water) -> O=C(O)C1CCCC(O)N1 + Cl (hydrogen chloride)", "reaction_enthalpy_kj_per_mol": 23, "gibbs_energy_of_reaction_kj_per_mol": 27}
{"reaction": "O=C(O)C1CCCC(F)N1 -> FC1CCCCN1 + O=C=O (carbon dioxide)", "reaction_enthalpy_kj_per_mol": -23, "gibbs_energy_of_reaction_kj_per_mol": -67}
{"reaction": "O=C(O)C1CCCC(F)N1 + ClCl (chlorine) -> O=C(O)C1CCC(Cl)C(F)N1 + Cl (hydrogen chloride)", "reaction_enthalpy_kj_per_mol": -113, "gibbs_energy_of_reaction_kj_per_mol": -111}
{"reaction": "O=C(O)C1CCCC(F)N1 + C (methane) -> CC1CCCC(F)N1 + O=CO (formic acid)", "reaction_enthalpy_kj_per_mol": 30, "gibbs_energy_of_reaction_kj_per_mol": 23}
{"reaction": "O=C(O)C1CCCC(F)N1 + CO (methanol) -> COC(=O)C1CCCC(F)N1 + O (water)", "reaction_enthalpy_kj_per_mol": -21, "gibbs_energy_of_reaction_kj_per_mol": -16}
{"reaction": "O=C(O)C1CCCC([N+](=O)[O-])N1 + ClCl (chlorine) -> O=C(O)C1CCC(Cl)C([N+](=O)[O-])N1 + Cl (hydrogen chloride)", "reaction_enthalpy_kj_per_mol": -110, "gibbs_energy_of_reaction_kj_per_mol": -107}
{"reaction": "O=C(O)C1CCCC([N+](=O)[O-])N1 + CN (methylamine) -> CNC(=O)C1CCCC([N+](=O)[O-])N1 + O (water)", "reaction_enthalpy_kj_per_mol": -22, "gibbs_energy_of_reaction_kj_per_mol": -20}
{"reaction": "O=C(O)C1CCCC([N+](=O)[O-])N1 + CO (methanol) -> COC(=O)C1CCCC([N+](=O)[O-])N1 + O (water)", "reaction_enthalpy_kj_per_mol": -22, "gibbs_energy_of_reaction_kj_per_mol": -16}
{"reaction": "O=C(O)C1CCCC([N+](=O)[O-])N1 -> O=[N+]([O-])C1CCCCN1 + O=C=O (carbon dioxide)", "reaction_enthalpy_kj_per_mol": -24, "gibbs_energy_of_reaction_kj_per_mol": -69}
{"reaction": "O=CC1CCCC(Br)N1 + CO (methanol) -> COC(O)C1CCCC(Br)N1", "reaction_enthalpy_kj_per_mol": -57, "gibbs_energy_of_reaction_kj_per_mol": -4}
{"reaction": "O=CC1CCCC(Br)N1 + N (ammonia) -> NC1CCCC(C=O)N1 + Br (hydrogen bromide)", "reaction_enthalpy_kj_per_mol": 32, "gibbs_energy_of_reaction_kj_per_mol": 35}
{"reaction": "O=CC1CCCC(Br)N1 + NO (hydroxylamine) -> ON=CC1CCCC(Br)N1 + O (water)", "reaction_enthalpy_kj_per_mol": -31, "gibbs_energy_of_reaction_kj_per_mol": -26}
{"reaction": "O=CC1CCCC(Br)N1 + ClCl (chlorine) -> O=CC1CC(Cl)CC(Br)N1 + Cl (hydrogen chloride)", "reaction_enthalpy_kj_per_mol": -127, "gibbs_energy_of_reaction_kj_per_mol": -125}
{"reaction": "O=CC1CCCC(C(F)(F)F)N1 + C (methane) -> CC1CCCC(C=O)N1 + FC(F)F (fluoroform)", "reaction_enthalpy_kj_per_mol": 27, "gibbs_energy_of_reaction_kj_per_mol": 20}
{"reaction": "O=CC1CCCC(C(F)(F)F)N1 + CO (methanol) -> COC(O)C1CCCC(C(F)(F)F)N1", "reaction_enthalpy_kj_per_mol": -68, "gibbs_energy_of_reaction_kj_per_mol": -14}
{"reaction": "O=CC1CCCC(C(F)(F)F)N1 + ClCl (chlorine) -> O=CC1CCC(Cl)C(C(F)(F)F)N1 + Cl (hydrogen chloride)", "reaction_enthalpy_kj_per_mol": -116, "gibbs_energy_of_reaction_kj_per_mol": -113}
{"reaction": "O=CC1CCCC(C(F)(F)F)N1 + NO (hydroxylamine) -> ON=CC1CCCC(C(F)(F)F)N1 + O (water)", "reaction_enthalpy_kj_per_mol": -51, "gibbs_energy_of_reaction_kj_per_mol": -46}
{"reaction": "O=CC1CCCC(C2CC2)N1 + O (water) -> OC(O)C1CCCC(C2CC2)N1", "reaction_enthalpy_kj_per_mol": -46, "gibbs_energy_of_reaction_kj_per_mol": 3}
{"reaction": "O=CC1CCCC(C2CC2)N1 + [H][H] (hydrogen) -> CC(C)C1CCCC(C=O)N1", "reaction_enthalpy_kj_per_mol": -150, "gibbs_energy_of_reaction_kj_per_mol": -117}
{"reaction": "O=CC1CCCC(C2CC2)N1 + [H][H] (hydrogen) -> CCCC1CCCC(C=O)N1", "reaction_enthalpy_kj_per_mol": -147, "gibbs_energy_of_reaction_kj_per_mol": -115}
{"reaction": "O=CC1CCCC(C2CC2)N1 + C (methane) -> C=O (formaldehyde) + CC1CCCC(C2CC2)N1", "reaction_enthalpy_kj_per_mol": 39, "gibbs_energy_of_reaction_kj_per_mol": 34}
{"reaction": "O=CC1CCCC(C=O)N1 + NO (hydroxylamine) -> O=CC1CCCC(C=NO)N1 + O (water)", "reaction_enthalpy_kj_per_mol": -58, "gibbs_energy_of_reaction_kj_per_mol": -53}
{"reaction": "O=CC1CCCC(C=O)N1 + CN (methylamine) -> CN=CC1CCCC(C=O)N1 + O (water)", "reaction_enthalpy_kj_per_mol": -20, "gibbs_energy_of_reaction_kj_per_mol": -17}
{"reaction": "O=CC1CCCC(C=O)N1 + ClCl (chlorine) -> O=CC1CC(Cl)CC(C=O)N1 + Cl (hydrogen chloride)", "reaction_enthalpy_kj_per_mol": -129, "gibbs_energy_of_reaction_kj_per_mol": -127}
{"reaction": "O=CC1CCCC(C=O)N1 + OO (hydrogen peroxide) -> O=CC1CCCC(C(=O)O)N1 + O (water)", "reaction_enthalpy_kj_per_mol": -371, "gibbs_energy_of_reaction_kj_per_mol": -364}
{"reaction": "O=CC1CCCC(CO)N1 + C (methane) -> C=O (formaldehyde) + CC1CCCC(CO)N1", "reaction_enthalpy_kj_per_mol": 38, "gibbs_energy_of_reaction_kj_per_mol": 33}
{"reaction": "O=CC1CCCC(CO)N1 + CO (methanol) -> COC(O)C1CCCC(CO)N1", "reaction_enthalpy_kj_per_mol": -49, "gibbs_energy_of_reaction_kj_per_mol": 6}
{"reaction": "O=CC1CCCC(CO)N1 + ClCl (chlorine) -> O=CC1(Cl)CCCC(CO)N1 + Cl (hydrogen chloride)", "reaction_enthalpy_kj_per_mol": -150, "gibbs_energy_of_reaction_kj_per_mol": -148}
{"reaction": "O=CC1CCCC(CO)N1 + OO (hydrogen peroxide) -> O=C(O)C1CCCC(CO)N1 + O (water)", "reaction_enthalpy_kj_per_mol": -368, "gibbs_energy_of_reaction_kj_per_mol": -363}
{"reaction": "O=CC1CCCC(Cl)N1 + [H][H] (hydrogen) -> OCC1CCCC(Cl)N1", "reaction_enthalpy_kj_per_mol": -79, "gibbs_energy_of_reaction_kj_per_mol": -42}
{"reaction": "O=CC1CCCC(Cl)N1 + CO (methanol) -> COC(O)C1CCCC(Cl)N1", "reaction_enthalpy_kj_per_mol": -56, "gibbs_energy_of_reaction_kj_per_mol": -3}
{"reaction": "O=CC1CCCC(Cl)N1 + CN (methylamine) -> CN=CC1CCCC(Cl)N1 + O (water)", "reaction_enthalpy_kj_per_mol": -3, "gibbs_energy_of_reaction_kj_per_mol": 1}
{"reaction": "O=CC1CCCC(Cl)N1 + OO (hydrogen peroxide) -> O=C(O)C1CCCC(Cl)N1 + O (water)", "reaction_enthalpy_kj_per_mol": -368, "gibbs_energy_of_reaction_kj_per_mol": -362}
{"reaction": "O=CC1CCCC(c2ccccc2)N1 + O[N+](=O)[O-] (nitric acid) -> O=CC1CCCC(c2ccc([N+](=O)[O-])cc2)N1 + O (water)", "reaction_enthalpy_kj_per_mol": -125, "gibbs_energy_of_reaction_kj_per_mol": -121}
{"reaction": "O=CC1CCCC(c2ccccc2)N1 + ClCl (chlorine) -> O=CC1CCCC(c2cccc(Cl)c2)N1 + Cl (hydrogen chloride)", "reaction_enthalpy_kj_per_mol": -120, "gibbs_energy_of_reaction_kj_per_mol": -120}
{"reaction": "O=CC1CCCC(c2ccccc2)N1 + ClCl (chlorine) -> O=CC1CC(Cl)CC(c2ccccc2)N1 + Cl (hydrogen chloride)", "reaction_enthalpy_kj_per_mol": -132, "gibbs_energy_of_reaction_kj_per_mol": -129}
{"reaction": "O=CC1CCCC(c2ccccc2)N1 + ClCl (chlorine) -> O=CC1CCCC(Cl)(c2ccccc2)N1 + Cl (hydrogen chloride)", "reaction_enthalpy_kj_per_mol": -149, "gibbs_energy_of_reaction_kj_per_mol": -145}